# Geometry and vibrations, computed (gas phase, Å, at the energy minimum)

## C#C[C@H](CN)[P@](C)O/N=C(\F)c1nnno1, C7H9FN5O2P

25
C#C[C@H](CN)[P@](C)O/N=C(\F)c1nnno1
C 0.1802 2.0501 -3.5158
C 0.0001 1.5886 -2.4155
C -0.2065 1.0925 -1.0612
C -1.4638 1.7152 -0.4209
N -2.7074 1.4618 -1.1241
P 1.3158 1.5285 -0.0927
C 2.4857 0.3551 -0.8496
O 0.9747 0.7564 1.3692
N 0.5831 -0.5662 1.2583
C 0.3775 -1.0905 2.3967
F 0.5218 -0.4765 3.5490
C -0.0508 -2.4818 2.4904
N -0.2671 -3.1364 3.5881
N -0.6447 -4.3858 3.1411
N -0.6511 -4.4622 1.8974
O -0.2525 -3.1882 1.3919
H 0.3348 2.4432 -4.4901
H -0.3078 0.0039 -1.0805
H -1.5578 1.3330 0.5956
H -1.3204 2.7935 -0.3473
H -2.8949 0.4688 -1.1687
H -2.6406 1.7917 -2.0787
H 2.6776 0.6860 -1.8701
H 2.0910 -0.6595 -0.8659
H 3.4231 0.3786 -0.2966

Vibrational wavenumbers, cm⁻¹: 27, 27, 40, 58, 79, 96, 112, 140, 162, 177, 189, 200, 234, 256, 304, 305, 344, 362, 388, 408, 441, 487, 539, 623, 645, 657, 682, 683, 702, 731, 760, 766, 843, 877, 884, 897, 921, 965, 968, 974, 1041, 1062, 1066, 1108, 1163, 1195, 1228, 1318, 1332, 1383, 1404, 1423, 1447, 1462, 1473, 1496, 1589, 1669, 1698, 2162, 3040, 3042, 3055, 3105, 3134, 3140, 3459, 3498, 3585
Zero-point energy: 453 kJ/mol
Entropy at 298.15 K (vibrations below 60 cm^-1 counted as 60): 558.2 J/(mol K)
Rotational constants (GHz): 0.821, 0.239, 0.223

## C#C[C@H](CN)[P@@](C)O/N=C(\F)c1nnno1, C7H9FN5O2P

25
C#C[C@H](CN)[P@@](C)O/N=C(\F)c1nnno1
C -0.7376 -2.5742 1.6003
C -0.8553 -2.0854 0.5034
C -0.9556 -1.4530 -0.8020
C 0.4190 -1.3859 -1.5038
N 1.0723 -2.6638 -1.7149
P -1.7433 0.2341 -0.7494
C -3.2105 -0.1367 0.2547
O -0.8941 0.9219 0.5442
N 0.2124 1.6062 0.0867
C 0.8865 2.1018 1.0431
F 0.5846 1.9898 2.3181
C 2.0951 2.8669 0.7625
N 2.8598 3.4251 1.6486
N 3.8461 4.0157 0.8872
N 3.6801 3.8242 -0.3334
O 2.4971 3.0432 -0.4835
H -0.6418 -3.0105 2.5636
H -1.6344 -2.0359 -1.4374
H 1.0835 -0.7563 -0.9124
H 0.2890 -0.8939 -2.4678
H 0.5049 -3.2628 -2.3003
H 1.1921 -3.1431 -0.8317
H -2.9417 -0.6280 1.1882
H -3.7430 0.7898 0.4596
H -3.8654 -0.7892 -0.3237

Vibrational wavenumbers, cm⁻¹: 15, 28, 36, 58, 79, 103, 121, 144, 162, 172, 184, 197, 251, 252, 298, 304, 322, 352, 377, 408, 480, 495, 534, 619, 638, 657, 682, 690, 712, 728, 740, 760, 828, 875, 880, 902, 932, 969, 971, 1010, 1049, 1069, 1072, 1100, 1158, 1206, 1228, 1320, 1326, 1383, 1405, 1422, 1447, 1460, 1472, 1493, 1590, 1669, 1699, 2162, 3002, 3039, 3057, 3108, 3131, 3144, 3459, 3499, 3586
Zero-point energy: 453 kJ/mol
Entropy at 298.15 K (vibrations below 60 cm^-1 counted as 60): 557.3 J/(mol K)
Rotational constants (GHz): 0.791, 0.250, 0.228

## C=C[C@H]1C(=O)NC(=O)[C@H]1[N+](=O)[O-], C6H6N2O4

18
C=C[C@H]1C(=O)NC(=O)[C@H]1[N+](=O)[O-]
C 2.0163 0.4328 1.8609
C 0.9332 -0.1139 1.3159
C 0.6120 0.0124 -0.1397
C 0.4322 -1.3279 -0.8527
O 1.0672 -2.3311 -0.6896
N -0.5781 -1.1601 -1.7921
C -1.2598 0.0299 -1.7006
O -2.1600 0.4037 -2.4004
C -0.6569 0.7932 -0.5153
N -1.6594 0.7442 0.5967
O -2.0835 -0.3647 0.8903
O -1.9525 1.7914 1.1387
H 2.2239 0.3243 2.9146
H 2.7250 0.9958 1.2682
H 0.2405 -0.6842 1.9212
H 1.4492 0.5015 -0.6437
H -0.8472 -1.8890 -2.4335
H -0.5022 1.8417 -0.7392

Vibrational wavenumbers, cm⁻¹: 37, 57, 58, 134, 161, 186, 225, 328, 342, 390, 466, 530, 588, 596, 634, 661, 670, 719, 795, 829, 860, 938, 949, 961, 1002, 1019, 1066, 1176, 1206, 1240, 1279, 1306, 1312, 1330, 1352, 1380, 1400, 1466, 1625, 1696, 1818, 1861, 3058, 3151, 3170, 3184, 3248, 3623
Zero-point energy: 335 kJ/mol
Entropy at 298.15 K (vibrations below 60 cm^-1 counted as 60): 432.2 J/(mol K)
Rotational constants (GHz): 1.167, 1.029, 0.656

## BCC(=C)C, C4H9B

14
BCC(=C)C
B 1.1021 -1.0614 0.4161
C -0.0451 -0.4089 1.2710
C -0.2084 0.4058 0.0217
C 0.7766 1.2417 -0.3681
C -1.3689 0.0819 -0.8685
H 2.2343 -0.7785 0.6415
H 0.8379 -1.8522 -0.4337
H -0.9310 -0.9958 1.4844
H 0.2845 0.1638 2.1304
H 0.7402 1.7272 -1.3335
H 1.5955 1.4913 0.2899
H -1.2682 0.5486 -1.8462
H -2.2917 0.4324 -0.4053
H -1.4578 -0.9959 -0.9997

Vibrational wavenumbers, cm⁻¹: 118, 193, 227, 372, 422, 522, 606, 692, 754, 802, 922, 938, 954, 984, 1030, 1053, 1065, 1100, 1122, 1226, 1317, 1413, 1449, 1486, 1490, 1503, 1655, 2593, 2677, 3040, 3108, 3109, 3132, 3152, 3179, 3248
Zero-point energy: 315 kJ/mol
Entropy at 298.15 K (vibrations below 60 cm^-1 counted as 60): 317.5 J/(mol K)
Rotational constants (GHz): 6.897, 4.926, 3.793

## NC(=O)[C@H](N)C(=O)NCOC(F)(F)F, C5H8F3N3O3

22
NC(=O)[C@H](N)C(=O)NCOC(F)(F)F
N 0.8793 -1.9284 2.7537
C 1.3382 -2.0521 1.4946
O 2.4280 -2.5047 1.1980
C 0.3475 -1.6274 0.3913
N 0.9968 -1.6907 -0.9022
C -0.2305 -0.2437 0.6976
O -0.8933 -0.0355 1.7025
N 0.0695 0.6976 -0.2239
C -0.4693 2.0074 -0.1476
O -1.7203 2.1289 -0.8548
C -1.6093 2.4405 -2.1506
F -1.0987 3.6632 -2.3417
F -0.8083 1.5944 -2.8183
F -2.8068 2.4004 -2.6990
H 1.5226 -2.1138 3.5015
H 0.0578 -1.3653 2.9145
H -0.5048 -2.3065 0.4708
H 1.9177 -2.0956 -0.7615
H 0.4880 -2.2886 -1.5353
H 0.5775 0.3632 -1.0313
H -0.7175 2.2235 0.8843
H 0.2361 2.7333 -0.5424

Vibrational wavenumbers, cm⁻¹: 27, 34, 43, 63, 73, 121, 167, 240, 261, 282, 334, 343, 406, 419, 444, 463, 513, 528, 578, 605, 620, 652, 659, 681, 702, 743, 785, 852, 889, 892, 960, 1050, 1128, 1134, 1150, 1156, 1186, 1198, 1238, 1280, 1300, 1319, 1350, 1356, 1406, 1449, 1505, 1560, 1626, 1655, 1745, 1776, 3052, 3110, 3190, 3476, 3537, 3554, 3601, 3701
Zero-point energy: 420 kJ/mol
Entropy at 298.15 K (vibrations below 60 cm^-1 counted as 60): 493.5 J/(mol K)
Rotational constants (GHz): 1.717, 0.290, 0.269